## Conformers (calculated, isolated molecules, atoms numbered as in the SMILES, hydrogens last, ±0.1 kcal/mol)

### OCC/N=C/CCl

conformer,shape,energy above the lowest (kcal/mol)
1,H8-O1-C2-C3 -48°; O1-C2-C3-N4 59°; C2-C3-N4-C5 132°; N4-C5-C6-Cl7 125°,0.00
2,H8-O1-C2-C3 65°; O1-C2-C3-N4 -65°; C2-C3-N4-C5 114°; N4-C5-C6-Cl7 118°,0.05
3,H8-O1-C2-C3 -173°; O1-C2-C3-N4 70°; C2-C3-N4-C5 -105°; N4-C5-C6-Cl7 129°,1.29
4,H8-O1-C2-C3 148°; O1-C2-C3-N4 -71°; C2-C3-N4-C5 103°; N4-C5-C6-Cl7 123°,1.71
5,H8-O1-C2-C3 -178°; O1-C2-C3-N4 -175°; C2-C3-N4-C5 -123°; N4-C5-C6-Cl7 -125°,2.05

### C#C[C@@H](CO)CCC(=O)O

conformer,shape,energy above the lowest (kcal/mol)
1,C2-C3-C4-O5 -176°; C3-C4-O5-H15 -81°; C2-C3-C6-C7 -58°; C3-C6-C7-C8 -86°; C6-C7-C8-O9 -7°; hydrogen bond O5-H···O9 1.96 Å,0.00
2,C2-C3-C4-O5 60°; C3-C4-O5-H15 -60°; C2-C3-C6-C7 58°; C3-C6-C7-C8 68°; C6-C7-C8-O9 5°,1.28
3,C2-C3-C4-O5 -59°; C3-C4-O5-H15 59°; C2-C3-C6-C7 61°; C3-C6-C7-C8 180°; C6-C7-C8-O9 2°,2.06
4,C2-C3-C4-O5 -178°; C3-C4-O5-H15 61°; C2-C3-C6-C7 65°; C3-C6-C7-C8 70°; C6-C7-C8-O9 2°,2.24
5,C2-C3-C4-O5 -178°; C3-C4-O5-H15 42°; C2-C3-C6-C7 174°; C3-C6-C7-C8 -53°; C6-C7-C8-O9 81°; hydrogen bond O5-H···O9 2.04 Å,2.81

### C=C[C@@]1(Oc2ccnnc2)CC[C@@H](CN(C)C)C1

conformer,shape,energy above the lowest (kcal/mol)
1,C1-C2-C3-O4 12°; C2-C3-O4-C5 74°; C3-O4-C5-C6 -17°; C12-C13-C14-N15 -60°; C13-C14-N15-C16 -67°,0.00
2,C1-C2-C3-O4 143°; C2-C3-O4-C5 -68°; C3-O4-C5-C6 11°; C12-C13-C14-N15 -58°; C13-C14-N15-C16 172°,0.37
3,C1-C2-C3-O4 13°; C2-C3-O4-C5 70°; C3-O4-C5-C6 176°; C12-C13-C14-N15 -56°; C13-C14-N15-C16 171°,0.39
4,C1-C2-C3-O4 -14°; C2-C3-O4-C5 -74°; C3-O4-C5-C6 -165°; C12-C13-C14-N15 -58°; C13-C14-N15-C16 -68°,0.51
5,C1-C2-C3-O4 -141°; C2-C3-O4-C5 69°; C3-O4-C5-C6 170°; C12-C13-C14-N15 172°; C13-C14-N15-C16 65°,0.70